Bonds broken and formed (calculated, isolated molecules, 298.15 K, bond dissociation enthalpies in kJ/mol, ±2 kJ/mol)

COC(=S)CC#N + hydrogen peroxide, OO → N#CO + COC(=S)CO
Broken: C-C in COC(=S)CC#N 445.3, O-O in hydrogen peroxide, OO 209.5
Formed: C-O in N#CO 491.9, C-O in COC(=S)CO 355.5
ΔH = 654.8 - 847.4 = -192.6 kJ/mol